# Conformers, calculated (gas phase, atoms numbered as in the SMILES, hydrogens last, from a machine-learned potential, ±0.004 eV)

## O=C(C[C@@H]1CC[C@H]2NC[C@@H]2C1)N1CCSC1

conformer  shape                                                                                                                    ΔE (eV)
1          O1-C2-C3-C4 14°; C2-C3-C4-C5 -166°; O1-C2-N12-C13 179°; C3 on C4 equatorial; N8 on C7 equatorial; C9 on C10 equatorial   0.000
2          O1-C2-C3-C4 -20°; C2-C3-C4-C5 -68°; O1-C2-N12-C13 -1°; C3 on C4 equatorial; N8 on C7 equatorial; C9 on C10 equatorial    0.002
3          O1-C2-C3-C4 21°; C2-C3-C4-C5 -168°; O1-C2-N12-C13 2°; C3 on C4 equatorial; N8 on C7 equatorial; C9 on C10 equatorial     0.003
4          O1-C2-C3-C4 -15°; C2-C3-C4-C5 -70°; O1-C2-N12-C13 -173°; C3 on C4 equatorial; N8 on C7 equatorial; C9 on C10 equatorial  0.007
5          O1-C2-C3-C4 96°; C2-C3-C4-C5 -60°; O1-C2-N12-C13 174°; C3 on C4 equatorial; N8 on C7 equatorial; C9 on C10 equatorial    0.023

## O=C(C[C@@H]1CC[C@@H]2NCCC[C@@H]12)c1cncnc1O

conformer  shape                                                                                                                                                      ΔE (eV)
1          O1-C2-C3-C4 99°; C2-C3-C4-C5 -63°; O1-C2-C13-C14 179°; N17-C18-O19-H38 -179°; C6 on C7 equatorial; C4 on C12 equatorial; hydrogen bond O19-H···O1 1.69 Å   0.000
2          O1-C2-C3-C4 -7°; C2-C3-C4-C5 -67°; O1-C2-C13-C14 -179°; N17-C18-O19-H38 180°; C6 on C7 equatorial; C4 on C12 equatorial; hydrogen bond O19-H···O1 1.71 Å   0.004
3          O1-C2-C3-C4 23°; C2-C3-C4-C5 -166°; O1-C2-C13-C14 178°; N17-C18-O19-H38 -179°; C6 on C7 equatorial; C4 on C12 equatorial; hydrogen bond O19-H···O1 1.69 Å  0.035
4          O1-C2-C3-C4 20°; C2-C3-C4-C5 -165°; O1-C2-C13-C14 -20°; N17-C18-O19-H38 0°; C6 on C7 equatorial; C4 on C12 equatorial                                      0.174
5          O1-C2-C3-C4 -9°; C2-C3-C4-C5 -67°; O1-C2-C13-C14 12°; N17-C18-O19-H38 0°; C6 on C7 equatorial; C4 on C12 equatorial                                        0.177